**Conformers (calculated, gas phase, atoms numbered as in the SMILES, hydrogens last, ±0.4 kJ/mol)**

**C=CCO[SiH2]CC**

| conformer | shape | relative energy (kJ/mol) |
| --- | --- | --- |
| 1 | C1-C2-C3-O4 0°; C2-C3-O4-Si5 -179°; C3-O4-Si5-C6 179°; O4-Si5-C6-C7 -59° | 0.0 |
| 2 | C1-C2-C3-O4 0°; C2-C3-O4-Si5 -180°; C3-O4-Si5-C6 180°; O4-Si5-C6-C7 -180° | 1.1 |
| 3 | C1-C2-C3-O4 -1°; C2-C3-O4-Si5 -179°; C3-O4-Si5-C6 -68°; O4-Si5-C6-C7 -58° | 2.0 |
| 4 | C1-C2-C3-O4 -125°; C2-C3-O4-Si5 87°; C3-O4-Si5-C6 -73°; O4-Si5-C6-C7 -56° | 2.0 |
| 5 | C1-C2-C3-O4 -127°; C2-C3-O4-Si5 -180°; C3-O4-Si5-C6 -178°; O4-Si5-C6-C7 59° | 2.6 |

**C=C(C)[C@H]1C=C1C(C)(C)C**

| conformer | shape | relative energy (kJ/mol) |
| --- | --- | --- |
| 1 | C1-C2-C4-C5 155°; C5-C6-C7-C8 7° | 0.0 |
| 2 | C1-C2-C4-C5 -4°; C5-C6-C7-C8 -3° | 4.2 |

**OCc1ccc(C(F)(F)F)o1**

| conformer | shape | relative energy (kJ/mol) |
| --- | --- | --- |
| 1 | H12-O1-C2-C3 -62°; O1-C2-C3-C4 -110°; C5-C6-C7-F8 -117° | 0.0 |
| 2 | H12-O1-C2-C3 -178°; O1-C2-C3-C4 1°; C5-C6-C7-F8 0° | 4.5 |

**C[C@H](CCC[C@H]1CCCO1)c1cc[nH]n1**

| conformer | shape | relative energy (kJ/mol) |
| --- | --- | --- |
| 1 | C1-C2-C3-C4 176°; C2-C3-C4-C5 180°; C3-C4-C5-C6 -180°; C4-C5-C6-C7 66°; C1-C2-C11-C12 59° | 0.0 |
| 2 | C1-C2-C3-C4 176°; C2-C3-C4-C5 -179°; C3-C4-C5-C6 -178°; C4-C5-C6-C7 -180°; C1-C2-C11-C12 62° | 0.4 |
| 3 | C1-C2-C3-C4 -178°; C2-C3-C4-C5 -57°; C3-C4-C5-C6 -57°; C4-C5-C6-C7 -170°; C1-C2-C11-C12 59° | 1.3 |
| 4 | C1-C2-C3-C4 -178°; C2-C3-C4-C5 -61°; C3-C4-C5-C6 -179°; C4-C5-C6-C7 64°; C1-C2-C11-C12 56° | 2.4 |
| 5 | C1-C2-C3-C4 -177°; C2-C3-C4-C5 -60°; C3-C4-C5-C6 -178°; C4-C5-C6-C7 -58°; C1-C2-C11-C12 -118° | 2.9 |

**C[C@H](CCC[C@@H]1CCCO1)c1cc[nH]n1**

| conformer | shape | relative energy (kJ/mol) |
| --- | --- | --- |
| 1 | C1-C2-C3-C4 -178°; C2-C3-C4-C5 -61°; C3-C4-C5-C6 -179°; C4-C5-C6-C7 -67°; C1-C2-C11-C12 55° | 0.0 |
| 2 | C1-C2-C3-C4 -177°; C2-C3-C4-C5 -62°; C3-C4-C5-C6 -179°; C4-C5-C6-C7 -66°; C1-C2-C11-C12 -122° | 2.3 |
| 3 | C1-C2-C3-C4 174°; C2-C3-C4-C5 175°; C3-C4-C5-C6 62°; C4-C5-C6-C7 171°; C1-C2-C11-C12 63° | 3.8 |
| 4 | C1-C2-C3-C4 175°; C2-C3-C4-C5 176°; C3-C4-C5-C6 62°; C4-C5-C6-C7 174°; C1-C2-C11-C12 -116° | 3.9 |
| 5 | C1-C2-C3-C4 64°; C2-C3-C4-C5 177°; C3-C4-C5-C6 -177°; C4-C5-C6-C7 -64°; C1-C2-C11-C12 62° | 5.9 |

**COC(=O)[SiH2]C**

| conformer | shape | relative energy (kJ/mol) |
| --- | --- | --- |
| 1 | C1-O2-C3-O4 0°; O2-C3-Si5-C6 -176° | 0.0 |
| 2 | C1-O2-C3-O4 180°; O2-C3-Si5-C6 -180° | 26.1 |